Calculated conformers (isolated molecules, atoms numbered as in the SMILES, hydrogens last, ±0.1 kcal/mol)

Clc1ccc(/C=C/Cc2ccco2)cc1:

conformer  shape                                                   ΔE (kcal/mol)
1          C4-C5-C6-C7 10°; C6-C7-C8-C9 118°; C7-C8-C9-C10 -15°    0.00
2          C4-C5-C6-C7 22°; C6-C7-C8-C9 -2°; C7-C8-C9-C10 104°     0.22
3          C4-C5-C6-C7 15°; C6-C7-C8-C9 124°; C7-C8-C9-C10 -113°   0.33
4          C4-C5-C6-C7 17°; C6-C7-C8-C9 126°; C7-C8-C9-C10 -108°   0.37
5          C4-C5-C6-C7 -12°; C6-C7-C8-C9 120°; C7-C8-C9-C10 -118°  0.38

Clc1ccc(/C=C\Cc2ccco2)cc1:

conformer  shape                                                    ΔE (kcal/mol)
1          C4-C5-C6-C7 143°; C6-C7-C8-C9 103°; C7-C8-C9-C10 -12°    0.00
2          C4-C5-C6-C7 -139°; C6-C7-C8-C9 -108°; C7-C8-C9-C10 123°  0.81
3          C4-C5-C6-C7 -137°; C6-C7-C8-C9 129°; C7-C8-C9-C10 -23°   1.27

COC(=O)c1cccc(OCF)c1:

conformer  shape                                                                      ΔE (kcal/mol)
1          C1-O2-C3-O4 0°; O2-C3-C5-C6 -3°; C8-C9-O10-C11 -168°; C9-O10-C11-F12 -77°  0.00
2          C1-O2-C3-O4 1°; O2-C3-C5-C6 179°; C8-C9-O10-C11 162°; C9-O10-C11-F12 79°   0.03
3          C1-O2-C3-O4 0°; O2-C3-C5-C6 180°; C8-C9-O10-C11 -16°; C9-O10-C11-F12 77°   0.18
4          C1-O2-C3-O4 0°; O2-C3-C5-C6 -2°; C8-C9-O10-C11 -16°; C9-O10-C11-F12 77°    0.23
5          C1-O2-C3-O4 0°; O2-C3-C5-C6 -1°; C8-C9-O10-C11 180°; C9-O10-C11-F12 180°   2.84

C#CC[C@@H](F)OC(F)(F)F:

conformer  shape                                                ΔE (kcal/mol)
1          C2-C3-C4-F5 174°; C3-C4-O6-C7 154°; C4-O6-C7-F8 59°  0.00
2          C2-C3-C4-F5 63°; C3-C4-O6-C7 152°; C4-O6-C7-F8 55°   0.33
3          C2-C3-C4-F5 -61°; C3-C4-O6-C7 151°; C4-O6-C7-F8 55°  1.41